Bond strengths (calculated, gas phase, 298.15 K, some bonds left out, ±3 kJ/mol)

CP(C)OB(O)c1ccnnc1COc1cc[nH]n1:

| bond | radicals formed | bond dissociation enthalpy (kJ/mol) |
| --- | --- | --- |
| B-O | CP(C)O[B]c1ccnnc1COc1cc[nH]n1 + [OH] | 620 |
| C-H | CP(C)OB(O)c1ccnnc1COc1[c]c[nH]n1 + [H] | 511 |
| C-B | CP(C)O[B]O + [c]1ccnnc1COc1cc[nH]n1 | 501 |
| C-H | CP(C)OB(O)c1ccnnc1COc1c[c][nH]n1 + [H] | 499 |
| B-O | CP(C)[O] + O[B]c1ccnnc1COc1cc[nH]n1 | 467 |
| C-H | CP(C)OB(O)c1[c]cnnc1COc1cc[nH]n1 + [H] | 464 |
| C-O | CP(C)OB(O)c1ccnnc1C[O] + [c]1cc[nH]n1 | 454 |
| C-H | CP(C)OB(O)c1c[c]nnc1COc1cc[nH]n1 + [H] | 454 |
| C-C | CP(C)OB(O)c1[c]nncc1 + [CH2]Oc1cc[nH]n1 | 417 |
| C-H | [CH2]P(C)OB(O)c1ccnnc1COc1cc[nH]n1 + [H] | 417 |
| O-P | C[P]C + [O]B(O)c1ccnnc1COc1cc[nH]n1 | 412 |
| N-H | CP(C)OB(O)c1ccnnc1COC1=N[N]C=C1 + [H] | 408 |
| C-H | CP(C)OB(O)c1ccnnc1[CH]Oc1cc[nH]n1 + [H] | 374 |
| C-P | [CH3] + C[P]OB(O)c1ccnnc1COc1cc[nH]n1 | 314 |
| C-O | [CH2]c1nnccc1B(O)OP(C)C + [O]c1cc[nH]n1 | 244 |

CP(C)OC(=O)c1nnnc2nsnc12:

| bond | radicals formed | bond dissociation enthalpy (kJ/mol) |
| --- | --- | --- |
| C-H | [CH2]P(C)OC(=O)c1nnnc2nsnc12 + [H] | 417 |
| O-P | C[P]C + [O]C(=O)c1nnnc2nsnc12 | 383 |
| C-P | [CH3] + C[P]OC(=O)c1nnnc2nsnc12 | 315 |
| C-O | CP(C)[O] + O=[C]c1nnnc2nsnc12 | 252 |

CP(C)OC(Cc1cccc2ccccc12)C(C)(C)CS(N)(=O)=O:

| bond | radicals formed | bond dissociation enthalpy (kJ/mol) |
| --- | --- | --- |
| C-H | CP(C)OC(Cc1cc[c]c2ccccc12)C(C)(C)CS(N)(=O)=O + [H] | 474 |
| C-H | CP(C)OC(Cc1cccc2[c]cccc12)C(C)(C)CS(N)(=O)=O + [H] | 473 |
| C-H | CP(C)OC(Cc1cccc2c[c]ccc12)C(C)(C)CS(N)(=O)=O + [H] | 473 |
| C-H | CP(C)OC(Cc1c[c]cc2ccccc12)C(C)(C)CS(N)(=O)=O + [H] | 472 |
| C-H | CP(C)OC(Cc1cccc2cc[c]cc12)C(C)(C)CS(N)(=O)=O + [H] | 472 |
| C-H | CP(C)OC(Cc1[c]ccc2ccccc12)C(C)(C)CS(N)(=O)=O + [H] | 470 |
| C-H | CP(C)OC(Cc1cccc2ccc[c]c12)C(C)(C)CS(N)(=O)=O + [H] | 466 |
| N-H | CP(C)OC(Cc1cccc2ccccc12)C(C)(C)CS([NH])(=O)=O + [H] | 451 |
| C-C | [CH2]C(OP(C)C)C(C)(C)CS(N)(=O)=O + [c]1cccc2ccccc12 | 439 |
| C-H | [CH2]C(C)(CS(N)(=O)=O)C(Cc1cccc2ccccc12)OP(C)C + [H] | 432 |
| C-H | CP(C)OC(Cc1cccc2ccccc12)C(C)(C)[CH]S(N)(=O)=O + [H] | 412 |
| C-H | [CH2]P(C)OC(Cc1cccc2ccccc12)C(C)(C)CS(N)(=O)=O + [H] | 411 |
| C-H | CP(C)O[C](Cc1cccc2ccccc12)C(C)(C)CS(N)(=O)=O + [H] | 403 |
| O-P | C[P]C + CC(C)(CS(N)(=O)=O)C([O])Cc1cccc2ccccc12 | 379 |
| C-H | CP(C)OC([CH]c1cccc2ccccc12)C(C)(C)CS(N)(=O)=O + [H] | 377 |
| C-C | C[C](C)C(Cc1cccc2ccccc12)OP(C)C + [CH2]S(N)(=O)=O | 374 |
| C-C | C[C](CS(N)(=O)=O)C(Cc1cccc2ccccc12)OP(C)C + [CH3] | 361 |
| C-C | CP(C)O[CH]Cc1cccc2ccccc12 + C[C](C)CS(N)(=O)=O | 345 |
| N-S | CP(C)OC(Cc1cccc2ccccc12)C(C)(C)C[S](=O)=O + [NH2] | 324 |
| C-C | CP(C)O[CH]C(C)(C)CS(N)(=O)=O + [CH2]c1cccc2ccccc12 | 315 |
| C-S | [CH2]C(C)(C)C(Cc1cccc2ccccc12)OP(C)C + N[S](=O)=O | 314 |
| C-P | [CH3] + C[P]OC(Cc1cccc2ccccc12)C(C)(C)CS(N)(=O)=O | 312 |
| C-O | CP(C)[O] + CC(C)([CH]Cc1cccc2ccccc12)CS(N)(=O)=O | 252 |

CP(C)OC1CCOC1:

| bond | radicals formed | bond dissociation enthalpy (kJ/mol) |
| --- | --- | --- |
| C-H | CP(C)OC1[CH]COC1 + [H] | 416 |
| C-H | [CH2]P(C)OC1CCOC1 + [H] | 413 |
| C-H | CP(C)O[C]1CCOC1 + [H] | 405 |
| C-H | CP(C)OC1C[CH]OC1 + [H] | 395 |
| C-H | CP(C)OC1[CH]OCC1 + [H] | 390 |
| O-P | C[P]C + [O]C1CCOC1 | 364 |
| C-P | [CH3] + C[P]OC1CCOC1 | 301 |
| C-O | CP(C)[O] + [CH]1CCOC1 | 232 |